## Bond strengths, computed (isolated molecules, 298.15 K, from a machine-learned potential, ±3 kJ/mol)

### CS(=O)(=O)C1C(=O)NC(=O)C1C(F)(F)F

bond: radicals formed; bond dissociation enthalpy (kJ/mol)
- C-S: [CH3] + O=C1NC(=O)C(C(F)(F)F)C1[S](=O)=O; 317.5
- C-S: C[S](=O)=O + O=C1[CH]C(C(F)(F)F)C(=O)N1; 270.5
- C-C: CS(=O)(=O)C1[CH]C(=O)NC1=O + F[C](F)F; 377.4
- C-F: CS(=O)(=O)C1C(=O)NC(=O)C1[C](F)F + [F]; 527.6
- C-H: [CH2]S(=O)(=O)C1C(=O)NC(=O)C1C(F)(F)F + [H]; 439.1
- C-H: CS(=O)(=O)[C]1C(=O)NC(=O)C1C(F)(F)F + [H]; 420.2
- N-H: CS(=O)(=O)C1C(=O)[N]C(=O)C1C(F)(F)F + [H]; 519.0
- C-H: CS(=O)(=O)C1[C](C(F)(F)F)C(=O)NC1=O + [H]; 416.0

### CS(=O)(=O)C1C(=O)NC(=O)C1c1ccc(Cl)cc1

- C-S: [CH3] + O=C1NC(=O)C([S](=O)=O)C1c1ccc(Cl)cc1; 314.9
- C-S: C[S](=O)=O + O=C1[CH]C(c2ccc(Cl)cc2)C(=O)N1; 273.0
- C-C: CS(=O)(=O)C1[CH]C(=O)NC1=O + Clc1cc[c]cc1; 412.5
- C-Cl: CS(=O)(=O)C1C(=O)NC(=O)C1c1cc[c]cc1 + [Cl]; 405.9
- C-H: [CH2]S(=O)(=O)C1C(=O)NC(=O)C1c1ccc(Cl)cc1 + [H]; 438.5
- C-H: CS(=O)(=O)[C]1C(=O)NC(=O)C1c1ccc(Cl)cc1 + [H]; 411.6
- N-H: CS(=O)(=O)C1C(=O)[N]C(=O)C1c1ccc(Cl)cc1 + [H]; 518.6
- C-H: CS(=O)(=O)C1[C](c2ccc(Cl)cc2)C(=O)NC1=O + [H]; 344.3
- C-H: CS(=O)(=O)C1C(=O)NC(=O)C1c1[c]cc(Cl)cc1 + [H]; 473.0
- C-H: CS(=O)(=O)C1C(=O)NC(=O)C1c1c[c]c(Cl)cc1 + [H]; 479.9

### CS(=O)(=O)C1C(=O)NC(=O)C1c1ccncc1

- C-S: [CH3] + O=C1NC(=O)C([S](=O)=O)C1c1ccncc1; 315.7
- C-S: C[S](=O)=O + O=C1[CH]C(c2ccncc2)C(=O)N1; 273.0
- C-C: CS(=O)(=O)C1[CH]C(=O)NC1=O + [c]1ccncc1; 406.3
- C-H: [CH2]S(=O)(=O)C1C(=O)NC(=O)C1c1ccncc1 + [H]; 438.5
- C-H: CS(=O)(=O)[C]1C(=O)NC(=O)C1c1ccncc1 + [H]; 412.9
- N-H: CS(=O)(=O)C1C(=O)[N]C(=O)C1c1ccncc1 + [H]; 519.0
- C-H: CS(=O)(=O)C1[C](c2ccncc2)C(=O)NC1=O + [H]; 353.5
- C-H: CS(=O)(=O)C1C(=O)NC(=O)C1c1[c]cncc1 + [H]; 474.7
- C-H: CS(=O)(=O)C1C(=O)NC(=O)C1c1c[c]ncc1 + [H]; 450.1